# Conformers (computed, gas phase, atoms numbered as in the SMILES, hydrogens last, ±0.1 kcal/mol)

## CC(=O)N(C)CC(C)C

conformer	shape	relative energy (kcal/mol)
1	C1-C2-N4-C5 180°; C2-N4-C6-C7 -106°; N4-C6-C7-C8 60°	0.00
2	C1-C2-N4-C5 7°; C2-N4-C6-C7 -104°; N4-C6-C7-C8 58°	0.12
3	C1-C2-N4-C5 -6°; C2-N4-C6-C7 -83°; N4-C6-C7-C8 -61°	0.45
4	C1-C2-N4-C5 174°; C2-N4-C6-C7 -93°; N4-C6-C7-C8 -58°	1.10
5	C1-C2-N4-C5 4°; C2-N4-C6-C7 98°; N4-C6-C7-C8 -62°	1.43

## CS[C@H](Cl)[C@@H](C)c1cnccn1

conformer	shape	relative energy (kcal/mol)
1	C1-S2-C3-Cl4 -66°; S2-C3-C5-C6 177°; C3-C5-C7-C8 123°	0.00
2	C1-S2-C3-Cl4 -67°; S2-C3-C5-C6 60°; C3-C5-C7-C8 -116°	0.16
3	C1-S2-C3-Cl4 66°; S2-C3-C5-C6 -175°; C3-C5-C7-C8 123°	0.33
4	C1-S2-C3-Cl4 70°; S2-C3-C5-C6 -171°; C3-C5-C7-C8 -62°	1.14
5	C1-S2-C3-Cl4 -67°; S2-C3-C5-C6 -69°; C3-C5-C7-C8 94°	1.26

## CCOc1cccc(NC(=O)N[C@H]2CCC[C@@H]3CCC[C@H]32)c1

conformer	shape	relative energy (kcal/mol)
1	C1-C2-O3-C4 79°; C2-O3-C4-C5 -178°; C7-C8-N9-C10 -167°; C8-N9-C10-O11 -2°; N9-C10-N12-C13 172°; N12 on C13 axial; C18 on C17 equatorial; C20 on C21 equatorial	0.00
2	C1-C2-O3-C4 179°; C2-O3-C4-C5 2°; C7-C8-N9-C10 -7°; C8-N9-C10-O11 2°; N9-C10-N12-C13 -171°; N12 on C13 axial; C18 on C17 equatorial; C20 on C21 equatorial	0.05
3	C1-C2-O3-C4 -78°; C2-O3-C4-C5 -5°; C7-C8-N9-C10 57°; C8-N9-C10-O11 172°; N9-C10-N12-C13 -178°; N12 on C13 axial; C18 on C17 equatorial; C20 on C21 equatorial	0.31
4	C1-C2-O3-C4 -77°; C2-O3-C4-C5 -5°; C7-C8-N9-C10 176°; C8-N9-C10-O11 -1°; N9-C10-N12-C13 -171°; N12 on C13 axial; C18 on C17 equatorial; C20 on C21 equatorial	1.28
5	C1-C2-O3-C4 -78°; C2-O3-C4-C5 -6°; C7-C8-N9-C10 172°; C8-N9-C10-O11 3°; N9-C10-N12-C13 -170°; N12 on C13 axial; C18 on C17 equatorial; C20 on C21 equatorial	1.32

## CCOc1cccc(NC(=O)N[C@H]2CCC[C@@H]3CCC[C@@H]32)c1

conformer	shape	relative energy (kcal/mol)
1	C1-C2-O3-C4 179°; C2-O3-C4-C5 0°; C7-C8-N9-C10 -8°; C8-N9-C10-O11 2°; N9-C10-N12-C13 -170°	0.00
2	C1-C2-O3-C4 -179°; C2-O3-C4-C5 -2°; C7-C8-N9-C10 17°; C8-N9-C10-O11 -2°; N9-C10-N12-C13 174°	0.34
3	C1-C2-O3-C4 -79°; C2-O3-C4-C5 179°; C7-C8-N9-C10 -164°; C8-N9-C10-O11 -14°; N9-C10-N12-C13 -33°	1.25
4	C1-C2-O3-C4 77°; C2-O3-C4-C5 7°; C7-C8-N9-C10 -22°; C8-N9-C10-O11 4°; N9-C10-N12-C13 -172°	1.26
5	C1-C2-O3-C4 79°; C2-O3-C4-C5 3°; C7-C8-N9-C10 171°; C8-N9-C10-O11 3°; N9-C10-N12-C13 -170°	1.32